Distorted molecules: calculated positions (Å), relaxed positions (Å), forces (eV/Å, ±0.009) and work on the way back, half of force times distance (eV); atoms in the order of the SMILES, hydrogens last

Cc1cccc(CCO)c1

C1: at (-0.84, -2.87, -0.89); relaxed (-0.85, -2.86, -0.89); force (1.95, 0.14, 1.42); work (-0.01)
C2: at (-0.37, -1.69, -0.06); relaxed (-0.35, -1.72, -0.05); force (1.34, -1.27, 1.30); work (0.04)
C3: at (0.42, -1.92, 1.08); relaxed (0.43, -1.95, 1.08); force (0.60, 0.12, 1.22); work (0.00)
C4: at (0.91, -0.86, 1.94); relaxed (0.86, -0.89, 1.88); force (-4.48, -0.17, -7.10); work (0.33)
C5: at (0.51, 0.40, 1.48); relaxed (0.52, 0.41, 1.55); force (1.62, 2.35, 4.29); work (0.17)
C6: at (-0.31, 0.71, 0.43); relaxed (-0.26, 0.67, 0.42); force (1.85, -2.29, 0.51); work (0.09)
C7: at (-0.56, 2.03, 0.01); relaxed (-0.57, 2.09, 0.01); force (-0.16, 4.25, -0.63); work (0.13)
C8: at (0.59, 2.75, -0.79); relaxed (0.60, 2.71, -0.76); force (0.54, -3.58, 0.18); work (0.08)
O9: at (0.91, 2.00, -2.04); relaxed (0.87, 2.02, -1.97); force (-0.53, 1.48, 1.50); work (0.08)
C10: at (-0.62, -0.37, -0.32); relaxed (-0.68, -0.40, -0.37); force (-3.35, 0.10, -3.81); work (0.19)
H11: at (-0.14, -3.74, -0.74); relaxed (-0.20, -3.72, -0.81); force (-0.97, 0.97, -0.38); work (0.05)
H12: at (-0.94, -2.60, -1.90); relaxed (-0.92, -2.57, -1.93); force (0.33, 0.27, -1.58); work (0.03)
H13: at (-1.82, -3.12, -0.60); relaxed (-1.85, -3.16, -0.56); force (-1.33, -0.68, 0.73); work (0.05)
H14: at (0.65, -2.94, 1.36); relaxed (0.70, -2.96, 1.35); force (0.00, 0.13, -0.10); work (0.00)
H15: at (1.43, -1.09, 2.73); relaxed (1.46, -1.09, 2.76); force (2.69, -0.65, 3.99); work (0.10)
H16: at (0.79, 1.29, 2.14); relaxed (0.85, 1.24, 2.17); force (-0.08, -1.11, -0.80); work (0.01)
H17: at (-1.42, 2.10, -0.65); relaxed (-1.46, 2.12, -0.61); force (-0.55, -0.08, 0.06); work (0.01)
H18: at (-0.70, 2.72, 0.88); relaxed (-0.76, 2.70, 0.90); force (-0.24, -0.58, -0.54); work (0.01)
H19: at (1.44, 2.70, -0.10); relaxed (1.49, 2.74, -0.13); force (0.15, 0.43, -0.46); work (0.02)
H20: at (0.32, 3.74, -1.03); relaxed (0.35, 3.73, -1.05); force (-0.24, 0.98, -0.46); work (0.00)
H21: at (1.00, 1.10, -1.73); relaxed (1.04, 1.10, -1.74); force (0.10, -0.35, -0.06); work (0.00)
H22: at (-1.29, -0.14, -1.20); relaxed (-1.28, -0.20, -1.25); force (0.77, -0.44, 0.72); work (0.00)

Sum of the work: 1.38 eV. Energy above the relaxed shape: 1.34 eV

C=C[C@@H](CC)OC(=O)CC(=O)OC

C1: at (2.51, 1.34, -2.58); relaxed (2.51, 1.34, -2.58); force (0.01, 0.00, -0.02); work (0.00)
C2: at (1.79, 1.58, -1.49); relaxed (1.79, 1.58, -1.49); force (-0.02, 0.01, 0.03); work (0.00)
C3: at (1.40, 0.52, -0.51); relaxed (1.40, 0.52, -0.51); force (-0.02, -0.01, -0.04); work (0.00)
C4: at (1.76, 0.88, 0.92); relaxed (1.76, 0.88, 0.92); force (0.06, -0.03, 0.03); work (0.00)
C5: at (1.42, -0.23, 1.90); relaxed (1.42, -0.23, 1.90); force (-0.01, 0.01, -0.03); work (0.00)
O6: at (-0.04, 0.36, -0.54); relaxed (-0.04, 0.36, -0.54); force (0.01, 0.00, -0.01); work (0.00)
C7: at (-0.52, -0.51, -1.43); relaxed (-0.52, -0.51, -1.43); force (-0.03, 0.03, 0.04); work (0.00)
O8: at (0.14, -1.16, -2.19); relaxed (0.14, -1.16, -2.19); force (0.02, -0.03, -0.02); work (0.00)
C9: at (-2.04, -0.53, -1.39); relaxed (-2.04, -0.53, -1.39); force (0.02, 0.00, -0.03); work (0.00)
C10: at (-2.59, -0.44, 0.01); relaxed (-2.59, -0.44, 0.01); force (0.05, -0.08, 0.04); work (0.00)
O11: at (-3.36, 0.39, 0.40); relaxed (-3.36, 0.39, 0.40); force (-0.04, 0.06, 0.03); work (0.00)
O12: at (-2.11, -1.44, 0.77); relaxed (-2.11, -1.44, 0.77); force (0.03, -0.03, -0.14); work (0.00)
C13: at (-2.56, -1.41, 2.13); relaxed (-2.56, -1.41, 2.13); force (-1.53, -5.37, -2.58); work (0.00)
H14: at (2.84, 0.34, -2.82); relaxed (2.84, 0.34, -2.82); force (0.00, 0.00, 0.00); work (0.00)
H15: at (2.78, 2.13, -3.27); relaxed (2.78, 2.13, -3.27); force (0.00, -0.01, 0.00); work (0.00)
H16: at (1.44, 2.59, -1.27); relaxed (1.44, 2.59, -1.27); force (0.00, 0.00, 0.00); work (0.00)
H17: at (1.85, -0.43, -0.80); relaxed (1.85, -0.43, -0.80); force (0.00, 0.01, 0.01); work (0.00)
H18: at (2.82, 1.11, 0.95); relaxed (2.82, 1.11, 0.95); force (-0.03, 0.00, 0.00); work (0.00)
H19: at (1.23, 1.80, 1.18); relaxed (1.23, 1.80, 1.18); force (-0.02, 0.02, 0.01); work (0.00)
H20: at (1.68, 0.06, 2.92); relaxed (1.68, 0.06, 2.92); force (0.00, 0.01, 0.01); work (0.00)
H21: at (0.36, -0.46, 1.87); relaxed (0.36, -0.46, 1.87); force (0.00, 0.00, 0.00); work (0.00)
H22: at (1.97, -1.13, 1.66); relaxed (1.97, -1.13, 1.66); force (0.00, -0.01, 0.00); work (0.00)
H23: at (-2.41, 0.32, -1.96); relaxed (-2.41, 0.32, -1.96); force (-0.01, 0.01, 0.00); work (0.00)
H24: at (-2.36, -1.45, -1.86); relaxed (-2.36, -1.45, -1.86); force (-0.01, -0.01, 0.00); work (0.00)
H25: at (-2.33, -0.58, 2.54); relaxed (-2.30, -0.47, 2.60); force (1.58, 5.60, 2.73); work (0.41)
H26: at (-3.64, -1.54, 2.17); relaxed (-3.64, -1.54, 2.17); force (-0.04, -0.10, -0.03); work (0.00)
H27: at (-2.05, -2.24, 2.62); relaxed (-2.05, -2.24, 2.62); force (-0.05, -0.07, -0.03); work (0.00)

Sum of the work: 0.41 eV. Energy above the relaxed shape: 0.37 eV